## Bonds broken and formed (computed, gas phase, 298.15 K, bond dissociation enthalpies in kJ/mol, from a machine-learned potential, ±2 kJ/mol)

CC(C)CN(C)C(=O)CC1CC1 + C (methane) → CC(=O)N(C)CC(C)C + CC1CC1 (methylcyclopropane)
Broken: C-C in CC(C)CN(C)C(=O)CC1CC1 340, C-H in C (methane) 438
Formed: C-C in CC(=O)N(C)CC(C)C 359, C-H in CC1CC1 (methylcyclopropane) 412
ΔH = 778 - 771 = 7 kJ/mol